Proton affinities (computed, isolated molecules, 298.15 K, from a machine-learned potential, ±0.02 eV)

N=CC=CCl:

| ion formed | atom | proton affinity (eV) |
| --- | --- | --- |
| [NH2+]=CC=CCl | N | 9.464 |

COc1ccc(N)nc1:

| ion formed | atom | proton affinity (eV) |
| --- | --- | --- |
| COc1ccc(N)[nH+]c1 | N | 9.936 |
| COc1ccc([NH3+])nc1 | N | 9.241 |
| C[OH+]c1ccc(N)nc1 | O | 8.208 |

CS(=O)Cc1ccco1:

| ion formed | atom | proton affinity (eV) |
| --- | --- | --- |
| CS(=[OH+])Cc1ccco1 | O | 9.354 |

C=CCOC(=O)Cc1ccc(C#N)cc1:

| ion formed | atom | proton affinity (eV) |
| --- | --- | --- |
| C=CCOC(=[OH+])Cc1ccc(C#N)cc1 | O | 8.641 |
| C=CCOC(=O)Cc1ccc(C#[NH+])cc1 | N | 8.545 |
| C=CC[OH+]C(=O)Cc1ccc(C#N)cc1 | O | 7.878 |